**Geometry, calculated (isolated molecules, Å, at the energy minimum)**

13
C6H3NO2S
C -0.37 -0.72 -0.87
C -1.21 -1.79 -1.29
H -2.53 -3.48 -2.01
S 0.71 0.05 -1.97
C 0.58 0.78 0.42
C 0.78 1.48 1.72
C 1.24 1.08 -0.73
C -1.91 -2.69 -1.68
O 0.01 1.01 2.72
N -0.33 -0.24 0.35
O 1.56 2.38 1.87
H -0.53 0.30 2.36
H 1.99 1.84 -0.87

Structure: C#Cc1nc(C(=O)O)cs1

22
C6H11NO3S
S -0.05 -0.11 -1.22
O -1.42 -0.35 -0.88
H 0.29 -3.64 -2.36
H -1.19 -2.70 -1.75
C -0.83 1.00 1.89
H 0.71 2.47 -0.60
H -1.51 2.20 0.21
H 1.11 0.08 2.25
O 0.53 -2.66 -0.49
C -0.11 -2.84 -1.76
H -0.69 3.15 1.45
O 0.28 0.70 -2.37
C 0.84 0.58 0.20
H 1.89 0.35 0.00
C -0.69 2.20 0.93
H -0.02 -1.00 1.43
N 0.62 2.00 0.29
C 0.74 -1.69 -1.50
H 1.74 -1.61 -1.91
C 0.31 0.04 1.52
H -0.75 1.31 2.93
H -1.80 0.52 1.75

Structure: O=S(=O)([C@@H]1CCCN1)[C@@H]1CO1

22
C6H11NO3S
H -2.30 -0.95 -0.88
C -0.20 -1.15 -0.46
S 1.23 -0.34 -1.20
H -2.79 0.23 1.16
C 1.87 2.32 -0.83
H -0.27 -2.06 -1.07
O 0.57 2.12 -0.26
H -0.90 -0.87 2.74
C -1.14 -1.10 1.70
H 1.88 0.82 0.83
H -1.84 -1.95 1.70
N 0.08 -1.38 0.94
H -1.40 0.53 -1.19
H -1.19 0.98 1.19
H 0.50 -2.27 1.12
O 2.36 -1.21 -1.02
H 1.88 2.33 -1.91
O 0.86 0.12 -2.51
C -1.49 -0.32 -0.52
H 2.50 3.02 -0.31
C -1.74 0.07 0.94
C 1.52 1.07 -0.16

Structure: O=S(=O)([C@@H]1CCCN1)[C@H]1CO1

59
C18H36N2OS2
H -2.37 -6.27 -3.70
C -0.39 0.65 1.35
H 0.18 0.84 -0.71
C 1.83 2.92 -1.03
C -0.45 1.48 2.64
H -1.53 -0.30 -1.10
H -2.89 -1.67 2.00
C 0.06 1.50 0.15
S 0.44 0.77 4.04
H 0.51 -1.41 -0.14
H -0.07 2.88 -2.11
S -1.10 -4.21 -3.58
C -1.59 -0.96 -0.23
C -1.40 -3.45 -1.93
C -2.32 -5.52 -1.65
H 2.42 0.45 0.73
H 2.48 4.78 -0.13
H 0.54 -3.08 -1.69
C 2.49 1.51 1.01
H 2.05 -0.38 2.67
H 3.41 1.98 2.78
H -0.04 2.48 2.48
H -1.18 -1.70 2.47
C -2.90 0.83 0.86
N 2.51 1.65 2.47
H 2.74 0.37 4.11
C -0.43 -1.94 -0.28
H 0.15 4.30 -1.09
H 0.37 -0.12 1.50
H -2.35 -6.38 -0.99
H -3.07 1.46 1.73
H -2.34 -2.89 -1.97
H -3.80 0.24 0.70
C 2.42 1.86 -1.97
C -1.66 -5.83 -2.99
H 3.20 4.45 -1.71
H 2.72 2.32 -2.91
H 1.71 1.07 -2.20
H 3.31 1.39 -1.54
C 2.07 0.54 3.26
H -0.74 2.20 -0.10
H 3.78 3.60 -0.29
H -2.26 -0.48 3.14
C 2.89 4.00 -0.77
O -1.55 -4.53 -1.02
H 1.17 3.16 0.97
H -2.53 -1.51 -0.33
H -0.53 -2.68 0.52
H -0.81 -6.50 -2.86
C 0.66 3.60 -1.75
H 1.03 4.15 -2.61
H 3.45 1.86 0.63
C -1.71 -0.12 1.06
N -0.33 -2.58 -1.60
H -1.47 1.61 3.00
C -2.02 -1.04 2.24
H -2.76 1.47 -0.01
H -3.35 -5.16 -1.81
C 1.36 2.31 0.32

Structure: CC(C)(C)[C@@H]1CNCSC[C@@H](C(C)(C)CCN[C@@H]2OCCS2)C1

59
C18H36N2OS2
C 3.22 -2.90 -3.86
H -1.67 0.96 -0.58
H 2.59 -0.63 -1.05
C 3.64 -2.55 -5.28
H 2.92 -2.90 -6.01
C 1.16 1.53 3.12
H 2.89 1.04 -1.51
H 0.80 -1.84 0.17
S -4.18 -0.21 0.35
C 3.59 -0.69 -3.46
H 4.39 -0.05 -3.06
H 0.21 -0.14 1.25
H 4.63 -2.94 -5.52
H -1.32 -0.67 1.85
H -0.50 -2.62 -0.73
H 1.64 1.62 4.09
N 2.27 -0.28 -3.06
C -2.47 1.99 1.83
H -0.48 2.18 1.26
C -1.04 1.47 1.89
C 0.30 -1.88 -0.79
H 3.55 -3.90 -3.57
H -0.40 -0.57 3.83
C -0.85 0.10 1.23
H -2.78 2.01 0.78
H 1.02 -2.22 -1.53
H 1.92 0.42 -3.70
H -2.89 -1.18 -1.28
H -2.48 3.02 2.17
C -2.63 -0.92 -0.26
O 3.88 -1.98 -3.01
C -0.28 -0.52 -1.21
H 2.14 -2.82 -3.75
H -0.06 -0.81 -3.34
N -3.46 1.28 2.63
C -0.86 -0.66 -2.62
H -4.85 -0.25 2.62
H -0.33 0.53 5.19
H -2.45 -1.85 0.28
C -0.36 1.55 3.29
C 0.81 0.58 -1.23
H -0.53 3.72 3.35
H -4.28 1.87 2.71
H -1.79 2.88 4.26
H 0.45 1.40 -1.87
S 3.70 -0.74 -5.29
H 1.51 0.61 2.66
H -3.19 -0.80 2.44
C -0.77 0.39 4.21
C -3.89 -0.02 2.15
H -0.15 2.97 4.90
H 0.93 1.00 -0.24
H 1.49 2.37 2.50
H -1.85 0.34 4.32
C -1.38 -0.03 -0.22
C -0.74 2.86 3.99
C 2.22 0.18 -1.68
H -1.53 -1.51 -2.70
H -1.42 0.24 -2.90

Structure: CC(C)(C)[C@@H]1CNCSC[C@H](C(C)(C)CCN[C@H]2OCCS2)C1

34
C10H11N5O5S3
C 1.72 -0.37 2.46
H 2.12 -1.45 0.63
N -2.75 1.49 -0.14
C 0.77 1.79 2.13
C -3.55 0.76 -2.16
O 1.73 -1.40 4.82
N 3.88 -1.43 3.60
S -4.80 1.72 -1.52
C -2.30 -0.36 -3.74
O 2.04 -2.89 2.84
C -2.51 0.75 -1.26
H 0.35 2.71 2.50
N -0.17 0.87 -1.89
S 1.34 0.44 -1.46
H -2.51 -1.05 -4.56
C -1.27 -0.04 -1.49
H 4.40 -2.20 3.20
H -0.33 1.84 -1.63
S 2.27 -1.67 3.53
H 1.13 0.93 4.07
C 1.21 0.80 3.00
O -3.60 0.13 -3.33
C 1.77 -0.54 1.09
H -1.72 0.49 -4.12
N 0.83 1.67 0.80
O 2.22 1.44 -1.94
H -1.01 -0.57 -0.57
H -0.64 -1.46 -2.97
H -2.18 -1.85 -2.21
H 4.20 -1.15 4.51
C 1.32 0.53 0.32
O 1.50 -0.94 -1.80
C -1.57 -1.04 -2.61
N -3.90 2.06 -0.11

Structure: NS(=O)(=O)c1ccnc(S(=O)(=O)N[C@@H]2CCOc3snnc32)c1